Geometry of ON[C@@H]1CC[C@@]2(CC3Cc4ccccc4C3)CSCC[C@H]12, C18H25NOS (computed, isolated molecules, Å, at the energy minimum)

Rotational constants (GHz): 0.504, 0.158, 0.139

46
C18H25NOS
O 1.331 2.232 4.026
N 0.425 2.023 2.926
C 1.048 2.579 1.723
C -0.053 2.836 0.669
C 0.437 2.154 -0.615
C 1.214 0.938 -0.098
C 0.270 -0.141 0.473
C -0.955 -0.502 -0.358
C -1.866 -1.519 0.358
C -2.644 -2.133 -0.774
C -3.846 -2.826 -0.749
C -4.371 -3.310 -1.947
C -3.697 -3.106 -3.148
C -2.489 -2.411 -3.171
C -1.971 -1.925 -1.979
C -0.701 -1.153 -1.732
C 2.189 0.371 -1.130
S 3.292 -0.890 -0.439
C 3.949 0.039 0.970
C 2.878 0.676 1.853
C 2.030 1.622 1.021
H 1.442 1.347 4.380
H -0.354 2.630 3.161
H 1.565 3.504 1.994
H -0.982 2.367 1.002
H -0.252 3.898 0.533
H 1.128 2.813 -1.146
H -0.372 1.909 -1.302
H 0.852 -1.051 0.637
H -0.074 0.180 1.457
H -1.566 0.389 -0.530
H -1.257 -2.282 0.854
H -2.495 -1.055 1.119
H -4.376 -2.981 0.181
H -5.312 -3.842 -1.945
H -4.120 -3.481 -4.069
H -1.971 -2.248 -4.107
H -0.485 -0.429 -2.520
H 0.151 -1.840 -1.670
H 2.793 1.184 -1.541
H 1.680 -0.116 -1.960
H 4.547 -0.680 1.529
H 4.622 0.812 0.596
H 2.259 -0.096 2.315
H 3.373 1.228 2.654
H 2.734 2.283 0.497